Deprotonation enthalpies (computed, gas phase, 298.15 K, machine-learned potential, ±0.5 kcal/mol)

**C=C=CCCC(C)=O**

ion formed	atom	deprotonation enthalpy (kcal/mol)
C=C=CC[CH-]C(C)=O	C	362.1
C=C=CCCC([CH2-])=O	C	364.2

**C=C=CCNC(C)=O**

ion formed	atom	deprotonation enthalpy (kcal/mol)
C=C=CC[N-]C(C)=O	N	356.0
C=C=CCNC([CH2-])=O	C	373.2

**C=C=CCOC(C)=O**

ion formed	atom	deprotonation enthalpy (kcal/mol)
C=C=CCOC([CH2-])=O	C	368.9

**C=C=CCS(C)(=O)=O**

ion formed	atom	deprotonation enthalpy (kcal/mol)
C=C=C[CH-]S(C)(=O)=O	C	355.3
C=C=CCS([CH2-])(=O)=O	C	364.5

**C=C=CCS(C)=O**

ion formed	atom	deprotonation enthalpy (kcal/mol)
C=C=C[CH-]S(C)=O	C	363.2
C=C=CCS([CH2-])=O	C	372.8